Computed enthalpies of homolysis (isolated molecules, 298.15 K, ±1.9 kJ/mol)

**C#CCSCC(=O)OC**

bond: radicals formed, enthalpy of homolysis (kJ/mol)
- C-S: C#C[CH2] + COC(=O)C[S], 263.8
- C-S: C#CC[S] + [CH2]C(=O)OC, 294.9
- C-H: C#C[CH]SCC(=O)OC + hydrogen atom ([H]), 354.4
- C-O: C#CCSCC([O])=O + methyl radical ([CH3]), 359.3
- C-C: C#CCS[CH2] + CO[C]=O, 359.4
- C-H: C#CCS[CH]C(=O)OC + hydrogen atom ([H]), 365.3
- C-O: C#CCSC[C]=O + methoxy radical (C[O]), 414.7
- C-H: C#CCSCC(=O)O[CH2] + hydrogen atom ([H]), 415.7
- C-C: [C]#C + [CH2]SCC(=O)OC, 490.2
- C-H: [C]#CCSCC(=O)OC + hydrogen atom ([H]), 557.0

**C#CCSCC(C)(C)C**

- C-S: C#C[CH2] + CC(C)(C)C[S], 253.4
- C-S: C#CC[S] + [CH2]C(C)(C)C, 317.1
- C-C: C#CCS[CH2] + tert-butyl radical (C[C](C)C), 335.9
- C-H: C#C[CH]SCC(C)(C)C + hydrogen atom ([H]), 343.6
- C-C: C#CCSC[C](C)C + methyl radical ([CH3]), 357.7
- C-H: C#CCS[CH]C(C)(C)C + hydrogen atom ([H]), 394.4
- C-H: C#CCSCC([CH2])(C)C + hydrogen atom ([H]), 426.7
- C-C: [C]#C + [CH2]SCC(C)(C)C, 486.4
- C-H: [C]#CCSCC(C)(C)C + hydrogen atom ([H]), 556.5

**C#CCSCC(C)=O**

- C-S: C#C[CH2] + CC(=O)C[S], 263.7
- C-S: C#CC[S] + [CH2]C(C)=O, 292.1
- C-C: C#CCS[CH2] + acetyl radical (C[C]=O), 322.4
- C-H: C#C[CH]SCC(C)=O + hydrogen atom ([H]), 353.7
- C-C: C#CCSC[C]=O + methyl radical ([CH3]), 354.0
- C-H: C#CCS[CH]C(C)=O + hydrogen atom ([H]), 360.2
- C-H: C#CCSCC([CH2])=O + hydrogen atom ([H]), 402.6
- C-C: [C]#C + [CH2]SCC(C)=O, 489.4
- C-H: [C]#CCSCC(C)=O + hydrogen atom ([H]), 558.4

**C#CCSCC(F)(F)F**

- C-S: C#C[CH2] + FC(F)(F)C[S], 262.7
- C-S: C#CC[S] + [CH2]C(F)(F)F, 319.9
- C-H: C#C[CH]SCC(F)(F)F + hydrogen atom ([H]), 353.9
- C-C: C#CCS[CH2] + F[C](F)F, 387.6
- C-H: C#CCS[CH]C(F)(F)F + hydrogen atom ([H]), 400.7
- C-C: [C]#C + [CH2]SCC(F)(F)F, 493.5
- C-F: C#CCSC[C](F)F + fluorine atom ([F]), 527.1
- C-H: [C]#CCSCC(F)(F)F + hydrogen atom ([H]), 558.9

**C#CCSCC1CC1**

- C-S: C#C[CH2] + [S]CC1CC1, 261.4
- C-S: C#CC[S] + [CH2]C1CC1, 307.8
- C-H: C#C[CH]SCC1CC1 + hydrogen atom ([H]), 355.5
- C-C: C#CCS[CH2] + [CH]1CC1, 389.2
- C-H: C#CCS[CH]C1CC1 + hydrogen atom ([H]), 394.0
- C-H: C#CCSC[C]1CC1 + hydrogen atom ([H]), 449.1
- C-H: C#CCSCC1[CH]C1 + hydrogen atom ([H]), 455.0
- C-C: [C]#C + [CH2]SCC1CC1, 491.1
- C-H: [C]#CCSCC1CC1 + hydrogen atom ([H]), 556.6

**C#CCSCCC**

- C-S: C#C[CH2] + CCC[S], 257.3
- C-S: C#CC[S] + [CH2]CC, 315.8
- C-C: C#CCS[CH2] + ethyl radical ([CH2]C), 345.4
- C-H: C#C[CH]SCCC + hydrogen atom ([H]), 350.2
- C-C: C#CCSC[CH2] + methyl radical ([CH3]), 370.3
- C-H: C#CCS[CH]CC + hydrogen atom ([H]), 393.6
- C-H: C#CCSC[CH]C + hydrogen atom ([H]), 406.5
- C-H: C#CCSCC[CH2] + hydrogen atom ([H]), 424.2
- C-C: [C]#C + [CH2]SCCC, 486.6
- C-H: [C]#CCSCCC + hydrogen atom ([H]), 557.4

**C#CCSCCN**

- C-S: C#C[CH2] + NCC[S], 257.3
- C-S: C#CC[S] + [CH2]CN, 320.0
- C-C: C#CCS[CH2] + [CH2]N, 320.8
- C-H: C#C[CH]SCCN + hydrogen atom ([H]), 345.1
- C-N: C#CCSC[CH2] + amino radical ([NH2]), 356.5
- C-H: C#CCSC[CH]N + hydrogen atom ([H]), 375.4
- C-H: C#CCS[CH]CN + hydrogen atom ([H]), 395.0
- N-H: C#CCSCC[NH] + hydrogen atom ([H]), 419.7
- C-C: [C]#C + [CH2]SCCN, 488.0
- C-H: [C]#CCSCCN + hydrogen atom ([H]), 557.9

**C#CCSCCO**

- C-S: C#C[CH2] + OCC[S], 258.8
- C-S: C#CC[S] + [CH2]CO, 322.9
- C-C: C#CCS[CH2] + [CH2]O, 341.9
- C-H: C#C[CH]SCCO + hydrogen atom ([H]), 346.8
- C-H: C#CCSC[CH]O + hydrogen atom ([H]), 391.6
- C-O: C#CCSC[CH2] + hydroxyl radical ([OH]), 395.5
- C-H: C#CCS[CH]CO + hydrogen atom ([H]), 398.6
- O-H: C#CCSCC[O] + hydrogen atom ([H]), 446.6
- C-C: [C]#C + [CH2]SCCO, 488.0
- C-H: [C]#CCSCCO + hydrogen atom ([H]), 558.6